Effects of one substituent (calculated, gas phase, 298.15 K, from a machine-learned potential, ±0.019 eV)

Addition of methanol to the carbonyl group with CO:

substituent,molecule,product,reaction enthalpy (eV)
ethyl,CCC(=O)CC,CCC(O)(CC)OC,-0.336
2-hydroxyethyl,CCC(=O)CCO,CCC(O)(CCO)OC,-0.291
methoxymethyl,CCC(=O)COC,CCC(O)(COC)OC,-0.383
fluoromethyl,CCC(=O)CF,CCC(O)(CF)OC,-0.425
H,CCC=O,CCC(O)OC,-0.499
hydroxymethyl,CCC(=O)CO,CCC(O)(CO)OC,-0.407
carboxymethyl,CCC(=O)CC(=O)O,CCC(O)(CC(=O)O)OC,-0.522
vinyl,C=CC(=O)CC,C=CC(O)(CC)OC,-0.300
carboxy,CCC(=O)C(=O)O,CCC(O)(OC)C(=O)O,-0.467

Bond dissociation enthalpy:

substituent,molecule,product,bond dissociation enthalpy (eV)
chloromethyl,OC(CCl)CBr,[O]C(CCl)CBr + [H],4.747
silyl,OC([SiH3])CBr,[O]C([SiH3])CBr + [H],4.316
cyano,N#CC(O)CBr,N#CC([O])CBr + [H],4.791
2-hydroxyethyl,OCCC(O)CBr,[O]C(CBr)CCO + [H],4.687
H,OCCBr,[O]CCBr + [H],4.624
mercapto,OC(S)CBr,[O]C(S)CBr + [H],4.548
hydroxy,OC(O)CBr,[O]C(O)CBr + [H],4.704
amino,NC(O)CBr,NC([O])CBr + [H],4.697

Deprotonation enthalpy:

substituent,molecule,product,deprotonation enthalpy (eV)
dimethylphosphino,CP(C)C(CC=O)CCO,CP(C)C([CH-]C=O)CCO,14.951
methyl,CC(CC=O)CCO,CC([CH-]C=O)CCO,15.149
cyclobutyl,O=CCC(CCO)C1CCC1,O=C[CH-]C(CCO)C1CCC1,15.106
aminomethyl,NCC(CC=O)CCO,NCC([CH-]C=O)CCO,15.185
dihydroxyboryl,O=CCC(CCO)B(O)O,O=C[CH-]C(CCO)B(O)O,14.850
H,O=CCCCCO,O=C[CH-]CCCO,15.218
methoxy,COC(CC=O)CCO,COC([CH-]C=O)CCO,15.158
trifluoromethoxy,O=CCC(CCO)OC(F)(F)F,O=C[CH-]C(CCO)OC(F)(F)F,14.685